Reaction energies, calculated (gas phase, 298.15 K, machine-learned potential, ±0.03 eV):

| reaction | reaction enthalpy (eV) |
| --- | --- |
| COP(OC)OCC(F)F + C = CC(F)F + COP(OC)OC | 0.122 |